Conformers, computed (gas phase, atoms numbered as in the SMILES, hydrogens last, from a machine-learned potential, ±0.4 kJ/mol)

COC(=O)[C@@H](NC(=O)Nc1ccccc1)O[C@H]1OC[C@H](CO)S1

conformer  shape                                                                                                                                                       ΔE (kJ/mol)
1          C1-O2-C3-O4 -1°; O2-C3-C5-N6 164°; C3-C5-N6-C7 -170°; C5-N6-C7-O8 13°; N6-C7-N9-C10 -179°                                                                   0.00
2          C1-O2-C3-O4 -3°; O2-C3-C5-N6 126°; C3-C5-N6-C7 -161°; C5-N6-C7-O8 14°; N6-C7-N9-C10 9°                                                                      12.61
3          C1-O2-C3-O4 3°; O2-C3-C5-N6 47°; C3-C5-N6-C7 42°; C5-N6-C7-O8 -152°; N6-C7-N9-C10 -175°; hydrogen bond N9-H···O16 2.08 Å; hydrogen bond O22-H···O18 2.11 Å  14.34
4          C1-O2-C3-O4 -2°; O2-C3-C5-N6 -20°; C3-C5-N6-C7 -64°; C5-N6-C7-O8 -11°; N6-C7-N9-C10 180°                                                                    18.88
5          C1-O2-C3-O4 -2°; O2-C3-C5-N6 -23°; C3-C5-N6-C7 -61°; C5-N6-C7-O8 -10°; N6-C7-N9-C10 180°; hydrogen bond O22-H···O18 2.11 Å                                  24.48

C#C/C=C\CO[C@@H](C=C)S(C)(=O)=O

conformer  shape                                                                                        ΔE (kJ/mol)
1          C3-C4-C5-O6 112°; C4-C5-O6-C7 -73°; C5-O6-C7-C8 145°; O6-C7-C8-C9 -3°; O6-C7-S10-C11 -60°    0.00
2          C3-C4-C5-O6 -9°; C4-C5-O6-C7 174°; C5-O6-C7-C8 150°; O6-C7-C8-C9 1°; O6-C7-S10-C11 -57°      10.09
3          C3-C4-C5-O6 130°; C4-C5-O6-C7 91°; C5-O6-C7-C8 123°; O6-C7-C8-C9 -2°; O6-C7-S10-C11 -54°     10.96
4          C3-C4-C5-O6 110°; C4-C5-O6-C7 -72°; C5-O6-C7-C8 148°; O6-C7-C8-C9 -131°; O6-C7-S10-C11 167°  13.57